Isomers (calculated, isolated molecules, 298.15 K, from a machine-learned potential, ±1.6 kJ/mol)

C11H8N2O4

isomer                                   ΔH relative to the lowest isomer listed (kJ/mol)
N#CCC(=O)/C=C(\O)c1ccc([N+](=O)[O-])cc1  0
N#CCC(=O)/C=C(/O)c1ccc([N+](=O)[O-])cc1  56

C8H9NO2

isomer                   ΔH relative to the lowest isomer listed (kJ/mol)
CC#CCC(=O)[C@@H](O)CC#N  0
C#CC[C@@H](O)CC(=O)CC#N  13
C#CCCC(=O)[C@@H](O)CC#N  15
C#C[C@@H](O)CC(=O)CCC#N  20